## Acidities of OB(O)C1COCN1, calculated (gas phase, 298.15 K, machine-learned potential, ±1.9 kJ/mol)

ion formed,atom,deprotonation enthalpy (kJ/mol)
[O-]B(O)C1COCN1,O,1483.9
OB(O)C1COC[N-]1,N,1554.8